A distorted molecule, calculated positions (Å) and forces (eV/Å, ±0.009). Atoms in the order of the SMILES, hydrogens last

**CSCP(C)(C)=O**

Energy above the relaxed shape: 3.44 eV

| atom | x (Å) | y (Å) | z (Å) | Fx (eV/Å) | Fy (eV/Å) | Fz (eV/Å) |
| --- | --- | --- | --- | --- | --- | --- |
| C1 | 1.54 | 2.00 | 1.31 | 3.02 | 0.75 | -5.86 |
| S2 | 0.07 | 2.25 | 0.08 | 3.13 | 2.50 | 0.69 |
| C3 | -0.72 | 0.80 | 0.40 | -0.84 | 0.52 | 5.77 |
| P4 | 0.00 | -0.63 | -0.13 | 2.24 | -1.24 | -5.49 |
| C5 | -1.16 | -1.83 | 0.10 | -1.03 | -7.41 | 3.47 |
| C6 | -0.02 | -0.57 | -2.02 | -5.54 | 1.83 | 3.20 |
| O7 | 1.36 | -0.98 | 0.22 | 1.55 | -0.09 | 1.61 |
| H8 | 2.09 | 1.02 | 0.89 | -1.34 | 1.93 | 1.43 |
| H9 | 2.32 | 2.90 | 0.94 | -2.14 | -2.23 | 1.42 |
| H10 | 1.29 | 2.02 | 2.31 | -0.58 | 0.06 | 1.53 |
| H11 | -1.70 | 0.94 | 0.04 | -1.63 | -0.31 | -0.30 |
| H12 | -0.73 | 0.76 | 1.68 | -0.52 | -0.39 | -3.32 |
| H13 | -2.20 | -1.65 | -0.11 | -0.16 | 0.14 | -0.33 |
| H14 | -0.82 | -3.00 | -0.28 | -0.81 | 3.64 | 0.19 |
| H15 | -1.11 | -2.20 | 1.23 | -0.30 | 1.34 | -1.89 |
| H16 | 0.59 | 0.16 | -2.34 | 1.67 | 2.76 | -0.98 |
| H17 | -1.20 | -0.27 | -2.23 | 2.95 | -0.94 | -0.21 |
| H18 | 0.33 | -1.43 | -2.43 | 0.32 | -2.83 | -0.93 |